## Computed reaction energies (isolated molecules, 298.15 K, ±0.02 to 0.05 eV)

reaction: type; reaction enthalpy (eV); ΔG (eV)
CC(=O)NCC=Cc1cccc(C(F)(F)F)c1 + O (water) = CC(=O)NCCC(O)c1cccc(C(F)(F)F)c1: addition of water to the C=C bond; -0.395; 0.118
O=C(Nc1nnns1)Nc1nnccc1CCO + C (methane) = CCc1ccnnc1NC(=O)Nc1nnns1 + CO (methanol): exchange of groups with methane; 0.330; 0.232
CC(C)(C)N1CC(O)C1 + ClCl (chlorine) = CC(C)(C)N1CC(O)(Cl)C1 + Cl (hydrogen chloride): chlorination of a saturated carbon; -1.444; -1.417
O=[N+]([O-])CCB(O)O + C (methane) = CCB(O)O + C[N+](=O)[O-] (nitromethane): exchange of groups with methane; 0.318; 0.168
O=C(Nc1cnco1)C1NCC2CCCCCCC21 + O[N+](=O)[O-] (nitric acid) = O=C(Nc1ocnc1[N+](=O)[O-])C1NCC2CCCCCCC21 + O (water): nitration of the aromatic ring with nitric acid; -1.013; -0.936
O=CC(C=CC(=O)O)C(F)F + CN (methylamine) = CN=CC(C=CC(=O)O)C(F)F + O (water): imine formation with methylamine; -0.274; -0.215
COC(C)(O)CF = COC(C)=CF + O (water): loss of water; 0.772; 0.273
CC(C)N(N)C1CNCNCC1B(O)OCCO = CC(C)N(N)C1CNCNCC1B(O)OCC=O + [H][H] (hydrogen): loss of hydrogen from the alcohol; 1.133; 0.730